Electron affinities of radicals, calculated (isolated molecules, 298.15 K, ±1.9 kJ/mol):

radical: anion, electron affinity (kJ/mol)
[CH2]C(=O)NCOC=C: C=COCNC([CH2-])=O, 176.3
C=COC[N]C(C)=O: C=COC[N-]C(C)=O, 296.9